Electron affinities of radicals, computed (isolated molecules, 298.15 K, machine-learned potential, ±0.5 kcal/mol)

{"radical": "C1CCC2[N]CC2C1", "anion": "C1CCC2[N-]CC2C1", "electron_affinity_kcal_per_mol": 16.9}
{"radical": "C#CCCOC=C[CH]C(C)=O", "anion": "C#CCCOC=C[CH-]C(C)=O", "electron_affinity_kcal_per_mol": 37.6}
{"radical": "O=C[C]1CCCC1O", "anion": "O=C[C-]1CCCC1O", "electron_affinity_kcal_per_mol": 45.8}
{"radical": "C#CCCOC=CCC([CH2])=O", "anion": "C#CCCOC=CCC([CH2-])=O", "electron_affinity_kcal_per_mol": 46.0}
{"radical": "FC=C[S]", "anion": "FC=C[S-]", "electron_affinity_kcal_per_mol": 51.0}
{"radical": "[O]C1CCCC1C=O", "anion": "O=CC1CCCC1[O-]", "electron_affinity_kcal_per_mol": 55.4}
{"radical": "[C]#CCCOC=CCC(C)=O", "anion": "[C-]#CCCOC=CCC(C)=O", "electron_affinity_kcal_per_mol": 75.0}